## Bond strengths of CC(N)C(=O)O (alanine) (calculated, isolated molecules, 298.15 K, some bonds left out, ±1.8 kJ/mol)

{"bond": "C-C", "radicals_formed": "[CH3] (methyl radical) + N[CH]C(=O)O", "bond_dissociation_enthalpy_kj_per_mol": 295}
{"bond": "C-H", "radicals_formed": "C[C](N)C(=O)O + [H] (hydrogen atom)", "bond_dissociation_enthalpy_kj_per_mol": 328}
{"bond": "C-N", "radicals_formed": "C[CH]C(=O)O + [NH2] (amino radical)", "bond_dissociation_enthalpy_kj_per_mol": 333}
{"bond": "C-C", "radicals_formed": "C[CH]N + O=[C]O", "bond_dissociation_enthalpy_kj_per_mol": 358}
{"bond": "N-H", "radicals_formed": "CC([NH])C(=O)O + [H] (hydrogen atom)", "bond_dissociation_enthalpy_kj_per_mol": 425}
{"bond": "C-H", "radicals_formed": "[CH2]C(N)C(=O)O + [H] (hydrogen atom)", "bond_dissociation_enthalpy_kj_per_mol": 429}
{"bond": "C-O", "radicals_formed": "CC(N)[C]=O + [OH] (hydroxyl radical)", "bond_dissociation_enthalpy_kj_per_mol": 454}